# Calculated tautomeric equilibria (gas phase, 298.15 K, machine-learned potential, ±0.016 eV)

| tautomer A | tautomer B | ΔH (A to B) (eV) | ΔG (A to B) (eV) |
| --- | --- | --- | --- |
| C=C(C)C(C)C=CO | C=C(C)C(C)CC=O | -0.294 | -0.323 |